## Geometry, computed (isolated molecules, Å, at the energy minimum)

### C=CCNC(=O)[C@H](N)C(=O)O, C6H10N2O3

21
C=CCNC(=O)[C@H](N)C(=O)O
H 2.349 1.146 0.058
H 2.216 1.013 1.806
N -2.138 0.221 0.866
C -0.103 0.881 -0.404
H -2.689 0.910 1.355
H -0.739 0.748 -2.556
H 3.620 -0.876 0.966
C 1.947 0.532 0.864
O -2.968 -0.916 -1.446
C 1.877 -1.969 0.586
C 2.548 -0.842 0.809
H -0.099 0.166 1.442
N 0.510 0.542 0.728
H -2.754 -0.554 0.642
H 2.387 -2.919 0.555
H 0.808 -1.972 0.421
C -1.627 0.755 -0.380
H -1.992 1.766 -0.583
O 0.463 1.288 -1.421
O -1.520 0.174 -2.733
C -2.101 -0.093 -1.574

Rotational constants (GHz): 1.777, 0.662, 0.641

### OC[C@H]1C[C@H]2NCC[C@H]2[C@H]1C(F)(F)F, C9H14F3NO

28
OC[C@H]1C[C@H]2NCC[C@H]2[C@H]1C(F)(F)F
C 1.082 -0.383 0.819
C 0.765 -1.386 -0.311
H 0.477 -0.882 -2.437
F -0.537 -1.061 2.455
H 2.172 -0.307 0.842
H -0.634 -2.755 0.586
H -1.444 0.614 1.143
H 1.290 1.758 0.668
H -0.577 -2.778 -1.171
H 1.088 1.679 -1.646
F 1.425 -1.931 2.543
F 1.129 0.134 3.104
H -1.058 3.054 -0.629
H -2.521 2.065 -0.446
H -0.792 2.183 1.634
C -0.577 -2.117 -0.296
N -0.945 1.093 -1.462
H -1.088 1.428 -2.406
C -1.433 2.039 -0.453
H 2.048 -0.445 -1.771
C -0.840 1.458 0.824
H -1.597 -0.561 -0.894
C 0.483 0.901 -1.171
C 0.980 -0.497 -1.549
H 1.514 -2.181 -0.295
C 0.563 1.002 0.378
C 0.752 -0.811 2.225
O -1.730 -1.311 -0.285

Rotational constants (GHz): 1.065, 0.607, 0.537

### OC[C@H]1C[C@H]2NCC[C@H]2[C@@H]1C(F)(F)F, C9H14F3NO

28
OC[C@H]1C[C@H]2NCC[C@H]2[C@@H]1C(F)(F)F
H -0.816 1.404 -1.002
H -1.620 -0.533 1.114
C -0.754 -1.175 -1.505
C -1.197 1.323 1.521
H 0.703 2.178 1.200
C 1.159 2.010 -1.280
C -0.819 -2.409 -0.610
F 2.418 1.761 -0.876
F 1.149 1.877 -2.614
H -1.107 1.302 2.613
N -0.390 -1.867 0.684
H 0.791 -0.257 2.412
C 0.158 1.102 -0.618
H 2.099 0.320 1.383
H -0.188 -2.595 1.356
F 0.916 3.300 -1.015
H -1.818 -2.833 -0.538
H -0.635 -1.431 -2.555
H -1.646 2.278 1.247
C 0.806 -1.066 0.386
O -2.082 0.326 1.064
H 1.687 -1.707 0.275
C 0.205 1.248 0.920
H -0.134 -3.184 -0.973
C 0.449 -0.380 -0.954
C 1.043 0.050 1.395
H 1.290 -0.445 -1.641
H -1.668 -0.596 -1.390

Rotational constants (GHz): 1.065, 0.561, 0.485

### OC[C@H]1C[C@H]2NCC[C@@H]2[C@H]1C(F)(F)F, C9H14F3NO

28
OC[C@H]1C[C@H]2NCC[C@@H]2[C@H]1C(F)(F)F
H -2.754 -1.198 1.743
H 0.156 -0.951 -1.907
H -1.172 1.000 2.384
C 1.034 1.458 -2.433
F 2.575 -0.368 1.750
C -1.552 -0.579 -0.671
C -1.757 -0.770 1.852
O -1.950 0.631 1.965
H -0.964 1.716 -2.045
C -0.942 -1.192 0.630
H 1.529 1.072 -3.323
C 0.589 0.407 -0.333
C 1.266 -0.588 1.922
H -2.182 0.270 -0.400
H -0.998 -2.281 0.597
C -0.336 -0.093 -1.430
F 1.149 -1.659 2.719
H 2.329 1.712 -0.644
C 1.758 0.934 -1.144
H 1.137 -1.602 0.135
C 0.578 -0.787 0.602
H 1.047 2.544 -2.496
H -1.325 -1.177 2.768
F 0.798 0.466 2.623
H 0.073 1.238 0.159
H 2.443 0.124 -1.397
H -2.155 -1.301 -1.216
N -0.375 0.977 -2.412

Rotational constants (GHz): 0.968, 0.592, 0.443

### C=C[C@H]([SiH3])O/C=C\Br, C5H9BrOSi

17
C=C[C@H]([SiH3])O/C=C\Br
C -0.922 -1.096 -1.032
C -2.164 -1.538 -1.205
Br -3.666 -0.497 -0.787
H -0.698 -0.867 1.711
O -0.640 0.145 -0.575
H 0.601 2.875 -1.466
H -2.368 -2.519 -1.597
H 2.320 2.563 0.198
H -0.076 -1.731 -1.271
C 0.742 0.379 -0.288
C 1.191 -0.298 0.968
C 0.373 -0.856 1.860
H 1.351 0.028 -1.131
H 0.764 -1.314 2.756
H 2.262 -0.293 1.139
H 0.010 2.755 0.883
Si 0.920 2.264 -0.164

Rotational constants (GHz): 2.046, 0.505, 0.454

### C=C[C@H](OC(C)=N)C(C)=O, C7H11NO2

21
C=C[C@H](OC(C)=N)C(C)=O
H 2.179 -1.433 -3.102
H 0.968 -2.128 -1.083
C -1.194 -0.366 -0.634
H -2.888 0.125 -1.832
H 0.234 0.723 3.900
C -1.879 0.487 -1.660
C 0.634 0.041 3.157
H 1.721 0.035 3.215
O 0.724 -0.389 0.859
H 0.543 0.906 -0.741
O -1.751 -1.222 0.010
C 1.701 -0.709 -2.458
N -0.546 1.406 1.431
H 0.284 -0.968 3.362
H -1.906 1.509 -1.283
H -1.314 0.488 -2.592
H 1.779 0.334 -2.736
H -0.850 1.930 2.244
C 0.202 0.443 1.783
C 1.044 -1.085 -1.363
C 0.315 -0.127 -0.478

Rotational constants (GHz): 1.818, 1.024, 0.804